Computed positions (Å), relaxed molecules. Atoms in no particular order

atom,x (Å),y (Å),z (Å)
H1,-2.185,-1.828,1.099
O2,-0.504,-1.096,2.081
C3,1.333,0.216,1.462
O4,2.174,0.629,0.704
H5,0.213,-2.088,-0.157
H6,-2.436,-0.350,2.051
C7,0.029,-1.024,-0.267
H8,1.855,1.539,-1.502
H9,1.178,2.664,-2.732
O10,-0.807,1.919,-0.737
H11,-0.654,0.625,0.922
H12,1.488,0.189,2.554
H13,1.592,0.991,-3.193
C14,-1.902,-1.303,2.014
S15,-0.438,1.148,-1.949
C16,-0.039,-0.276,1.031
H17,-2.175,-1.907,2.873
H18,0.078,-1.164,-2.366
C19,1.236,1.634,-2.390
C20,-0.036,-0.522,-1.500

Bonds of each atom but hydrogen, with their lengths:
O2: C14 1.415, C16 1.411
C3: O4 1.205, H12 1.103, C16 1.520
O4: C3 1.205
C7: H5 1.085, C16 1.500, C20 1.333
O10: S15 1.483
C14: H1 1.092, O2 1.415, H6 1.093, H17 1.085
S15: O10 1.483, C19 1.798, C20 1.775
C16: O2 1.411, C3 1.520, C7 1.500, H11 1.096
C19: H8 1.087, H9 1.087, H13 1.089, S15 1.798
C20: C7 1.333, S15 1.775, H18 1.084

Double bonds: C3=O4, C7=C20, O10=S15

SMILES: CO[C@@H](C=O)/C=C\[S@](C)=O

Atoms in the order of the SMILES: C14, O2, C16, C3, O4, C7, C20, S15, C19, O10


atom,x (Å),y (Å),z (Å)
H1,-0.019,1.405,-1.093
H2,-0.105,1.829,1.445
H3,0.572,-2.443,0.455
H4,-1.717,1.345,0.859
C5,0.070,-0.419,0.147
O6,-0.448,-0.211,1.366
C7,0.858,-0.501,-1.895
C8,0.247,0.373,-0.965
H9,1.167,-0.282,-2.903
C10,-0.919,1.114,1.564
N11,0.550,-1.643,-0.148
H12,-1.300,1.153,2.579
N13,1.044,-1.717,-1.408

Bonds of each atom but hydrogen, with their lengths:
C5: O6 1.341, C8 1.377, N11 1.347
O6: C5 1.341, C10 1.420
C7: C8 1.415, H9 1.077, N13 1.323
C8: H1 1.073, C5 1.377, C7 1.415
C10: H2 1.090, H4 1.090, O6 1.420, H12 1.085
N11: H3 1.002, C5 1.347, N13 1.355
N13: C7 1.323, N11 1.355

Aromatic bonds: C5:C8, C5:N11, C7:C8, C7:N13, N11:N13

SMILES: COc1ccn[nH]1

Atoms in the order of the SMILES: C10, O6, C5, C8, C7, N13, N11


atom,x (Å),y (Å),z (Å)
H1,2.376,1.527,2.610
C2,-0.548,0.560,-1.939
C3,-1.453,2.762,-1.656
C4,1.683,-0.500,2.458
C5,0.683,-1.346,1.993
C6,-0.424,2.148,-3.728
H7,-1.260,4.083,-3.352
C8,0.516,1.404,1.554
C9,-0.406,-0.797,1.314
H10,1.639,-3.085,2.823
C11,-0.159,0.878,-3.232
C12,-0.498,0.568,1.080
H13,0.348,0.153,-3.853
H14,1.282,-5.338,0.318
H15,-2.038,2.020,0.756
H16,2.532,-0.910,2.987
H17,-0.101,-3.207,2.730
H18,-2.440,0.399,0.220
H19,-0.328,-0.427,-1.547
O20,1.282,-4.882,1.168
O21,0.595,-3.233,-0.182
C22,0.780,-2.828,2.205
C23,1.596,0.875,2.243
H24,0.458,2.470,1.373
C25,-1.204,1.495,-1.136
Cl26,0.063,2.551,-5.342
C27,-1.634,1.134,0.267
C28,-1.067,3.098,-2.952
H29,-1.184,-1.453,0.941
H30,-1.956,3.500,-1.047
C31,0.870,-3.620,0.922

Bonds of each atom but hydrogen, with their lengths:
C2: C11 1.387, H19 1.085, C25 1.396
C3: C25 1.392, C28 1.393, H30 1.081
C4: C5 1.390, H16 1.081, C23 1.394
C5: C4 1.390, C9 1.396, C22 1.500
C6: C11 1.389, Cl26 1.733, C28 1.385
C8: C12 1.397, C23 1.386, H24 1.083
C9: C5 1.396, C12 1.388, H29 1.084
C11: C2 1.387, C6 1.389, H13 1.081
C12: C8 1.397, C9 1.388, C27 1.507
O20: H14 0.965, C31 1.350
O21: C31 1.202
C22: C5 1.500, H10 1.089, H17 1.093, C31 1.510
C23: H1 1.081, C4 1.394, C8 1.386
C25: C2 1.396, C3 1.392, C27 1.511
Cl26: C6 1.733
C27: C12 1.507, H15 1.090, H18 1.092, C25 1.511
C28: C3 1.393, C6 1.385, H7 1.080
C31: O20 1.350, O21 1.202, C22 1.510

Double bond: O21=C31
Aromatic bonds: C2:C11, C2:C25, C3:C25, C3:C28, C4:C5, C4:C23, C5:C9, C6:C11, C6:C28, C8:C12, C8:C23, C9:C12

SMILES: O=C(O)Cc1cccc(Cc2ccc(Cl)cc2)c1

Atoms in the order of the SMILES: O21, C31, O20, C22, C5, C4, C23, C8, C12, C27, C25, C2, C11, C6, Cl26, C28, C3, C9